Calculated bond dissociation enthalpies (gas phase, 298.15 K, ±2 kJ/mol):

C=CCOC(C=C)c1ccco1

bond: radicals formed, bond dissociation enthalpy (kJ/mol)
C-C: [CH]=C + [CH2]OC(C=C)c1ccco1, 408.8
C-O: [CH2]C=C + C=CC([O])c1ccco1, 302.2
C-O: C=CC[O] + C=C[CH]c1ccco1, 254.7
C-C: C=CCO[CH]c1ccco1 + [CH]=C, 354.7
C-C: C=C[CH]OCC=C + [c]1ccco1, 385.6
C-H: [CH]=CCOC(C=C)c1ccco1 + [H], 466.2
C-H: C=[C]COC(C=C)c1ccco1 + [H], 456.8
C-H: C=C[CH]OC(C=C)c1ccco1 + [H], 339.1
C-H: C=CCO[C](C=C)c1ccco1 + [H], 316.0
C-H: C=[C]C(OCC=C)c1ccco1 + [H], 461.2
C-H: [CH]=CC(OCC=C)c1ccco1 + [H], 467.5
C-H: C=CCOC(C=C)c1[c]cco1 + [H], 502.1
C-H: C=CCOC(C=C)c1c[c]co1 + [H], 501.4
C-H: C=CCOC(C=C)c1cc[c]o1 + [H], 500.5

C=Cc1ccc(S(C)=O)o1

C-C: [CH]=C + CS(=O)c1cc[c]o1, 529.4
C-S: C=Cc1cc[c]o1 + C[S]=O, 292.5
C-S: C=Cc1ccc([S]=O)o1 + [CH3], 211.2
C-H: [CH]=Cc1ccc(S(C)=O)o1 + [H], 471.9
C-H: C=[C]c1ccc(S(C)=O)o1 + [H], 435.6
C-H: C=Cc1[c]cc(S(C)=O)o1 + [H], 501.9
C-H: C=Cc1c[c]c(S(C)=O)o1 + [H], 506.0
C-H: [CH2]S(=O)c1ccc(C=C)o1 + [H], 429.9

CC(=O)ON1CCC(S(C)(=O)=O)CC1

C-C: [CH3] + CS(=O)(=O)C1CCN(O[C]=O)CC1, 386.0
C-O: C[C]=O + CS(=O)(=O)C1CCN([O])CC1, 279.5
N-O: CC([O])=O + CS(=O)(=O)C1CC[N]CC1, 230.6
C-S: CC(=O)ON1CC[CH]CC1 + C[S](=O)=O, 298.7
C-S: CC(=O)ON1CCC([S](=O)=O)CC1 + [CH3], 299.3
C-H: [CH2]C(=O)ON1CCC(S(C)(=O)=O)CC1 + [H], 410.8
C-H: CC(=O)ON1[CH]CC(S(C)(=O)=O)CC1 + [H], 398.5
C-H: CC(=O)ON1C[CH]C(S(C)(=O)=O)CC1 + [H], 426.0
C-H: CC(=O)ON1CC[C](S(C)(=O)=O)CC1 + [H], 407.0
C-H: [CH2]S(=O)(=O)C1CCN(OC(C)=O)CC1 + [H], 436.3

O=C(NCCl)C(CF)[N+](=O)[O-]

C-N: O=[C]C(CF)[N+](=O)[O-] + [NH]CCl, 418.3
C-N: [NH]C(=O)C(CF)[N+](=O)[O-] + [CH2]Cl, 408.0
C-Cl: [CH2]NC(=O)C(CF)[N+](=O)[O-] + [Cl], 323.0
C-C: O=[C]NCCl + O=[N+]([O-])[CH]CF, 360.6
C-C: O=C([CH][N+](=O)[O-])NCCl + [CH2]F, 362.5
C-F: [CH2]C(C(=O)NCCl)[N+](=O)[O-] + [F], 465.6
N-H: O=C([N]CCl)C(CF)[N+](=O)[O-] + [H], 471.3
C-H: O=C(N[CH]Cl)C(CF)[N+](=O)[O-] + [H], 399.3
C-H: O=C(NCCl)[C](CF)[N+](=O)[O-] + [H], 403.1
C-H: O=C(NCCl)C([CH]F)[N+](=O)[O-] + [H], 420.9
C-N: O=C([CH]CF)NCCl + O=[N+][O-], 219.0